## Reaction energies, calculated (isolated molecules, 298.15 K, ±1.8 to 4 kJ/mol)

reaction: reaction enthalpy (kJ/mol), ΔG (kJ/mol), log10 K
O=S(=O)(c1ncncc1Cl)C1OCCC2SCCC21 + hydrogen chloride (Cl) = O=S(=O)(c1ccncn1)C1OCCC2SCCC21 + chlorine (ClCl): 92.6, 89.0, -15.6
ethane (CC) + O=CNc1ncccc1F = CC(=O)Nc1ncccc1F + methane (C): -30.0, -25.8, 4.5
C=CON=O + hydrogen chloride (Cl) = O=NOCCCl: -52.2, -8.6, 1.5
CSc1ccnc(NC(=O)CCl)n1 + hydrogen chloride (Cl) = CSc1ccnc(NC(C)=O)n1 + chlorine (ClCl): 101.2, 95.7, -16.8
CC(=C=O)c1ccc(N)cc1 + anisole (COc1ccccc1) = Nc1ccc(C(=C=O)COc2ccccc2)cc1 + methane (C): -22.2, -8.9, 1.6
CN(C)c1cocc1NC(=O)CCl + hydrogen chloride (Cl) = CC(=O)Nc1cocc1N(C)C + chlorine (ClCl): 112.5, 107.8, -18.9
CCCC(Cl)Cc1cccc(NC(C)=O)c1 = CCCC=Cc1cccc(NC(C)=O)c1 + hydrogen chloride (Cl): 57.3, 9.7, -1.7
COCCCCS(C)=O + water (O) = COCCCCSC + hydrogen peroxide (OO): 220.5, 212.2, -37.2
CCC(N)OC#N = C=CC(N)OC#N + hydrogen ([H][H]): 136.9, 100.6, -17.6
Nc1cc(Cc2ccccc2)on1 + 2 water (O) = O=[N+]([O-])c1cc(Cc2ccccc2)on1 + 3 hydrogen ([H][H]): 499.0, 485.7, -85.1
O=C(O)c1cnnnc1[N+](=O)[O-] + water (O) = O=C(O)c1cnnnc1 + nitric acid (O[N+](=O)[O-]): 77.4, 71.5, -12.5
methylcyclopropane (CC1CC1) + CNS(C)(=O)=O = CS(=O)(=O)NCC1CC1 + methane (C): -23.5, -11.6, 2.0